Calculated geometry of COc1ccc(CC(=O)Cc2ccco2)cc1, C14H14O3 (gas phase, Å, at the energy minimum)

31
COc1ccc(CC(=O)Cc2ccco2)cc1
H -0.57 -2.52 1.12
C 1.47 -1.90 1.30
C -2.49 -0.61 0.05
C -1.41 3.35 -1.99
C -2.37 0.83 0.55
C -1.09 2.69 -0.76
H -1.49 -0.40 -1.84
H 0.73 0.40 -1.71
C 2.20 -0.25 -0.30
O -3.33 -1.35 0.49
C 0.94 -0.25 -0.87
H -3.30 1.05 1.09
C 4.04 -1.85 2.38
C -1.46 -1.07 -0.98
H -1.76 -2.06 -1.30
H -0.84 4.11 -2.49
H -1.55 0.86 1.26
H 3.91 -2.90 2.12
H 2.99 0.37 -0.69
C 0.21 -1.88 0.72
C -0.08 -1.07 -0.37
C 2.47 -1.08 0.79
H 1.66 -2.54 2.15
H 3.42 -1.60 3.24
H 5.09 -1.66 2.61
H -3.21 3.00 -3.26
C -2.58 2.82 -2.41
O 3.74 -1.01 1.28
H -0.23 2.83 -0.13
C -2.10 1.82 -0.52
O -3.03 1.89 -1.52

Rotational constants (GHz): 0.874, 0.261, 0.219